**Conformers of CSCOC(=S)CCF, calculated (isolated molecules, atoms numbered as in the SMILES, hydrogens last, ±0.1 kcal/mol)**

conformer: shape, ΔE (kcal/mol)
1: C1-S2-C3-O4 -66°; S2-C3-O4-C5 -79°; C3-O4-C5-S6 -7°; O4-C5-C7-C8 -95°; C5-C7-C8-F9 64°, 0.00
2: C1-S2-C3-O4 -65°; S2-C3-O4-C5 -79°; C3-O4-C5-S6 -6°; O4-C5-C7-C8 -42°; C5-C7-C8-F9 -58°, 0.76
3: C1-S2-C3-O4 75°; S2-C3-O4-C5 81°; C3-O4-C5-S6 1°; O4-C5-C7-C8 -53°; C5-C7-C8-F9 -63°, 0.90
4: C1-S2-C3-O4 70°; S2-C3-O4-C5 177°; C3-O4-C5-S6 -1°; O4-C5-C7-C8 77°; C5-C7-C8-F9 -178°, 1.14
5: C1-S2-C3-O4 -180°; S2-C3-O4-C5 179°; C3-O4-C5-S6 0°; O4-C5-C7-C8 -123°; C5-C7-C8-F9 65°, 3.94